Calculated electron affinities of radicals (isolated molecules, 298.15 K, ±0.02 eV):

radical: anion, electron affinity (eV)
C#CC1CN1[CH]C(=O)O: C#CC1CN1[CH-]C(=O)O, 1.604
C=CC[C](C=C)C=O: C=CC[C-](C=C)C=O, 1.951
[CH2]S(=O)C(CCCO)=NC: [CH2-]S(=O)C(CCCO)=NC, 2.231
CN=C(CCC[O])S(C)=O: CN=C(CCC[O-])S(C)=O, 2.552
[C]#CC1CN1CC(=O)O: [C-]#CC1CN1CC(=O)O, 3.608
C#CC1CN1CC([O])=O: C#CC1CN1CC(=O)[O-], 3.754